# Conformers (calculated, gas phase, atoms numbered as in the SMILES, hydrogens last, ±0.1 kcal/mol)

## O/N=C(\CCc1ccccc1)C(F)(F)F

conformer,shape,ΔE (kcal/mol)
1,H16-O1-N2-C3 178°; N2-C3-C4-C5 79°; C3-C4-C5-C6 179°; C4-C5-C6-C7 87°; N2-C3-C12-F13 -5°,0.00
2,H16-O1-N2-C3 -179°; N2-C3-C4-C5 95°; C3-C4-C5-C6 -60°; C4-C5-C6-C7 92°; N2-C3-C12-F13 120°,0.56
3,H16-O1-N2-C3 -178°; N2-C3-C4-C5 -70°; C3-C4-C5-C6 -59°; C4-C5-C6-C7 -84°; N2-C3-C12-F13 6°,0.57

## O/N=C(/CNc1cccc2cccc(S)c12)c1nncs1

conformer,shape,ΔE (kcal/mol)
1,H22-O1-N2-C3 -179°; N2-C3-C4-N5 -124°; C3-C4-N5-C6 59°; C4-N5-C6-C7 20°; C13-C14-S15-H32 134°,0.00
2,H22-O1-N2-C3 180°; N2-C3-C4-N5 117°; C3-C4-N5-C6 -174°; C4-N5-C6-C7 9°; C13-C14-S15-H32 137°; hydrogen bond N5-H···N18 2.28 Å,1.42
3,H22-O1-N2-C3 -178°; N2-C3-C4-N5 -40°; C3-C4-N5-C6 -64°; C4-N5-C6-C7 -15°; C13-C14-S15-H32 -130°,1.70
4,H22-O1-N2-C3 -2°; N2-C3-C4-N5 121°; C3-C4-N5-C6 176°; C4-N5-C6-C7 -9°; C13-C14-S15-H32 -126°; hydrogen bond O1-H···N18 1.75 Å,1.93
5,H22-O1-N2-C3 180°; N2-C3-C4-N5 103°; C3-C4-N5-C6 178°; C4-N5-C6-C7 -6°; C13-C14-S15-H32 -134°,2.28

## O/N=C(\CNc1cccc2cccc(S)c12)c1nncs1

conformer,shape,ΔE (kcal/mol)
1,H22-O1-N2-C3 -179°; N2-C3-C4-N5 130°; C3-C4-N5-C6 -53°; C4-N5-C6-C7 -23°; C13-C14-S15-H32 115°,0.00
2,H22-O1-N2-C3 179°; N2-C3-C4-N5 -131°; C3-C4-N5-C6 51°; C4-N5-C6-C7 25°; C13-C14-S15-H32 -113°,0.02
3,H22-O1-N2-C3 180°; N2-C3-C4-N5 60°; C3-C4-N5-C6 61°; C4-N5-C6-C7 22°; C13-C14-S15-H32 131°,1.22
4,H22-O1-N2-C3 177°; N2-C3-C4-N5 -133°; C3-C4-N5-C6 176°; C4-N5-C6-C7 102°; C13-C14-S15-H32 176°; hydrogen bond N5-H···N18 2.16 Å,2.46
5,H22-O1-N2-C3 179°; N2-C3-C4-N5 -119°; C3-C4-N5-C6 177°; C4-N5-C6-C7 -8°; C13-C14-S15-H32 -139°; hydrogen bond N5-H···N18 2.29 Å,2.96

## O/N=C(\CNc1ccccc1)c1ccoc1

conformer,shape,ΔE (kcal/mol)
1,H17-O1-N2-C3 178°; N2-C3-C4-N5 61°; C3-C4-N5-C6 62°; C4-N5-C6-C7 -153°; N2-C3-C12-C13 -7°; hydrogen bond N5-H···O1 2.25 Å,0.00
2,H17-O1-N2-C3 178°; N2-C3-C4-N5 68°; C3-C4-N5-C6 71°; C4-N5-C6-C7 53°; N2-C3-C12-C13 7°; hydrogen bond N5-H···O1 2.29 Å,0.10
3,H17-O1-N2-C3 -179°; N2-C3-C4-N5 170°; C3-C4-N5-C6 -86°; C4-N5-C6-C7 -161°; N2-C3-C12-C13 -1°,0.18
4,H17-O1-N2-C3 177°; N2-C3-C4-N5 74°; C3-C4-N5-C6 -176°; C4-N5-C6-C7 164°; N2-C3-C12-C13 5°,0.25

## O/N=C(/COc1nnc2ncncc2n1)[C@@H]1NCCCS1

conformer,shape,ΔE (kcal/mol)
1,H22-O1-N2-C3 -179°; N2-C3-C4-O5 105°; C3-C4-O5-C6 -90°; C4-O5-C6-N7 170°; N2-C3-C16-N17 -156°; C3 on C16 equatorial,0.00
2,H22-O1-N2-C3 -179°; N2-C3-C4-O5 131°; C3-C4-O5-C6 171°; C4-O5-C6-N7 -172°; N2-C3-C16-N17 -97°,0.93
3,H22-O1-N2-C3 179°; N2-C3-C4-O5 -6°; C3-C4-O5-C6 -71°; C4-O5-C6-N7 175°; N2-C3-C16-N17 -150°,2.60
4,H22-O1-N2-C3 179°; N2-C3-C4-O5 18°; C3-C4-O5-C6 68°; C4-O5-C6-N7 -174°; N2-C3-C16-N17 55°; hydrogen bond N17-H···O1 2.13 Å,3.00
5,H22-O1-N2-C3 180°; N2-C3-C4-O5 31°; C3-C4-O5-C6 63°; C4-O5-C6-N7 5°; N2-C3-C16-N17 -138°,3.62

## O/N=C(/CS[C@@H]1CCC[C@@]23NCC[C@H]2CCC[C@@H]13)c1nncs1

conformer,shape,ΔE (kcal/mol)
1,H24-O1-N2-C3 179°; N2-C3-C4-S5 -101°; C3-C4-S5-C6 60°; C4-S5-C6-C7 179°; N2-C3-C19-N20 -171°,0.00
2,H24-O1-N2-C3 -179°; N2-C3-C4-S5 100°; C3-C4-S5-C6 -73°; C4-S5-C6-C7 -70°; N2-C3-C19-N20 172°,0.73
3,H24-O1-N2-C3 179°; N2-C3-C4-S5 97°; C3-C4-S5-C6 142°; C4-S5-C6-C7 -67°; N2-C3-C19-N20 169°,1.28
4,H24-O1-N2-C3 180°; N2-C3-C4-S5 99°; C3-C4-S5-C6 143°; C4-S5-C6-C7 61°; N2-C3-C19-N20 171°,2.13
5,H24-O1-N2-C3 -178°; N2-C3-C4-S5 112°; C3-C4-S5-C6 -78°; C4-S5-C6-C7 72°; N2-C3-C19-N20 169°,3.09